**Calculated conformers of NS(=O)(=O)[C@H]1[C@H](CCc2ncncn2)C[C@@H]2CC[C@H]21 (isolated molecules, atoms numbered as in the SMILES, hydrogens last, from a machine-learned potential, ±0.4 kJ/mol)**

conformer: shape | ΔE (kJ/mol)
1: H20-N1-S2-O3 -103°; N1-S2-C5-C6 76°; C5-C6-C7-C8 76°; C6-C7-C8-C9 66°; C7-C8-C9-N10 -103°; hydrogen bond N1-H···N10 2.07 Å | 0.0
2: H20-N1-S2-O3 -6°; N1-S2-C5-C6 175°; C5-C6-C7-C8 64°; C6-C7-C8-C9 66°; C7-C8-C9-N10 10° | 6.6
3: H20-N1-S2-O3 -1°; N1-S2-C5-C6 176°; C5-C6-C7-C8 179°; C6-C7-C8-C9 -63°; C7-C8-C9-N10 -78° | 7.6
4: H20-N1-S2-O3 -8°; N1-S2-C5-C6 59°; C5-C6-C7-C8 178°; C6-C7-C8-C9 -64°; C7-C8-C9-N10 -77° | 8.1
5: H20-N1-S2-O3 -131°; N1-S2-C5-C6 59°; C5-C6-C7-C8 179°; C6-C7-C8-C9 -60°; C7-C8-C9-N10 -68° | 8.1